Conformers, computed (isolated molecules, atoms numbered as in the SMILES, hydrogens last, ±0.1 kcal/mol)

CC(=O)NCC(=O)/C=C\c1ccc(F)cc1

conformer: shape | energy above the lowest (kcal/mol)
- 1: C1-C2-N4-C5 -179°; C2-N4-C5-C6 179°; N4-C5-C6-O7 0°; C5-C6-C8-C9 -174°; C8-C9-C10-C11 -6° | 0.00
- 2: C1-C2-N4-C5 176°; C2-N4-C5-C6 -174°; N4-C5-C6-O7 -1°; C5-C6-C8-C9 -176°; C8-C9-C10-C11 177° | 0.02
- 3: C1-C2-N4-C5 -180°; C2-N4-C5-C6 -179°; N4-C5-C6-O7 5°; C5-C6-C8-C9 -5°; C8-C9-C10-C11 -75° | 1.45
- 4: C1-C2-N4-C5 -172°; C2-N4-C5-C6 64°; N4-C5-C6-O7 -172°; C5-C6-C8-C9 55°; C8-C9-C10-C11 38° | 1.73

CC(=O)O/C=C/C(=O)CCC#N

- 1: C1-C2-O4-C5 179°; C2-O4-C5-C6 179°; C5-C6-C7-O8 179°; C6-C7-C9-C10 -180°; C7-C9-C10-C11 179° | 0.00
- 2: C1-C2-O4-C5 180°; C2-O4-C5-C6 -180°; C5-C6-C7-O8 0°; C6-C7-C9-C10 -180°; C7-C9-C10-C11 179° | 0.28
- 3: C1-C2-O4-C5 -178°; C2-O4-C5-C6 -177°; C5-C6-C7-O8 -177°; C6-C7-C9-C10 170°; C7-C9-C10-C11 -72° | 0.86
- 4: C1-C2-O4-C5 -178°; C2-O4-C5-C6 -178°; C5-C6-C7-O8 1°; C6-C7-C9-C10 -169°; C7-C9-C10-C11 73° | 1.27

CC(=O)O/C=C/C(=O)CCCO

- 1: C1-C2-O4-C5 179°; C2-O4-C5-C6 178°; C5-C6-C7-O8 177°; C6-C7-C9-C10 86°; C7-C9-C10-C11 71°; hydrogen bond O12-H···O8 2.07 Å | 0.00
- 2: C1-C2-O4-C5 178°; C2-O4-C5-C6 178°; C5-C6-C7-O8 -1°; C6-C7-C9-C10 -176°; C7-C9-C10-C11 72° | 0.24
- 3: C1-C2-O4-C5 -179°; C2-O4-C5-C6 -179°; C5-C6-C7-O8 -179°; C6-C7-C9-C10 177°; C7-C9-C10-C11 177° | 1.37
- 4: C1-C2-O4-C5 179°; C2-O4-C5-C6 178°; C5-C6-C7-O8 -1°; C6-C7-C9-C10 177°; C7-C9-C10-C11 176° | 1.63
- 5: C1-C2-O4-C5 179°; C2-O4-C5-C6 -3°; C5-C6-C7-O8 -4°; C6-C7-C9-C10 180°; C7-C9-C10-C11 83°; hydrogen bond O12-H···O8 2.07 Å | 1.72

CC(=O)O/C=C\C(=O)CCCO

- 1: C1-C2-O4-C5 179°; C2-O4-C5-C6 180°; C5-C6-C7-O8 173°; C6-C7-C9-C10 89°; C7-C9-C10-C11 51°; hydrogen bond O12-H···O8 2.15 Å | 0.00
- 2: C1-C2-O4-C5 -180°; C2-O4-C5-C6 -180°; C5-C6-C7-O8 179°; C6-C7-C9-C10 -179°; C7-C9-C10-C11 -84°; hydrogen bond O12-H···O8 2.07 Å | 0.14
- 3: C1-C2-O4-C5 178°; C2-O4-C5-C6 -180°; C5-C6-C7-O8 175°; C6-C7-C9-C10 85°; C7-C9-C10-C11 72°; hydrogen bond O12-H···O8 2.09 Å | 0.97
- 4: C1-C2-O4-C5 -180°; C2-O4-C5-C6 179°; C5-C6-C7-O8 5°; C6-C7-C9-C10 90°; C7-C9-C10-C11 50°; hydrogen bond O12-H···O8 2.12 Å | 1.36
- 5: C1-C2-O4-C5 -180°; C2-O4-C5-C6 179°; C5-C6-C7-O8 -178°; C6-C7-C9-C10 177°; C7-C9-C10-C11 -72° | 2.10

CC(=O)O/C=C/C(=O)COC(C)=O

- 1: C1-C2-O4-C5 179°; C2-O4-C5-C6 178°; C5-C6-C7-O8 -2°; C6-C7-C9-O10 180°; C7-C9-O10-C11 -74° | 0.00
- 2: C1-C2-O4-C5 -180°; C2-O4-C5-C6 -179°; C5-C6-C7-O8 2°; C6-C7-C9-O10 -180°; C7-C9-O10-C11 -74° | 0.02
- 3: C1-C2-O4-C5 179°; C2-O4-C5-C6 180°; C5-C6-C7-O8 4°; C6-C7-C9-O10 15°; C7-C9-O10-C11 74° | 0.85
- 4: C1-C2-O4-C5 -180°; C2-O4-C5-C6 -178°; C5-C6-C7-O8 8°; C6-C7-C9-O10 20°; C7-C9-O10-C11 71° | 0.90
- 5: C1-C2-O4-C5 177°; C2-O4-C5-C6 172°; C5-C6-C7-O8 -175°; C6-C7-C9-O10 50°; C7-C9-O10-C11 -166° | 1.38

CC(=O)O/C=C/C(=O)COc1ccccc1

- 1: C1-C2-O4-C5 -179°; C2-O4-C5-C6 -177°; C5-C6-C7-O8 4°; C6-C7-C9-O10 24°; C7-C9-O10-C11 71° | 0.00
- 2: C1-C2-O4-C5 179°; C2-O4-C5-C6 178°; C5-C6-C7-O8 -2°; C6-C7-C9-O10 9°; C7-C9-O10-C11 -178° | 0.81
- 3: C1-C2-O4-C5 179°; C2-O4-C5-C6 -178°; C5-C6-C7-O8 173°; C6-C7-C9-O10 -42°; C7-C9-O10-C11 -179° | 1.44
- 4: C1-C2-O4-C5 177°; C2-O4-C5-C6 179°; C5-C6-C7-O8 173°; C6-C7-C9-O10 -47°; C7-C9-O10-C11 178° | 1.48